## Calculated reaction enthalpies from bond strengths (isolated molecules, 298.15 K, bond dissociation enthalpies in kJ/mol, from a machine-learned potential, ±2 kJ/mol)

COc1ccc(F)nc1 + hydrogen bromide (Br) → bromomethane (CBr) + Oc1ccc(F)nc1
Broken: C-O in COc1ccc(F)nc1 273, Br-H in hydrogen bromide (Br) 365
Formed: C-Br in bromomethane (CBr) 294, O-H in Oc1ccc(F)nc1 366
ΔH = 638 - 660 = -22 kJ/mol

COc1ccc(N(C)C)cn1 + chlorine (ClCl) → CN(C)c1ccc(OCCl)nc1 + hydrogen chloride (Cl)
Broken: C-H in COc1ccc(N(C)C)cn1 410, Cl-Cl in chlorine (ClCl) 242
Formed: C-Cl in CN(C)c1ccc(OCCl)nc1 346, H-Cl in hydrogen chloride (Cl) 431
ΔH = 652 - 777 = -125 kJ/mol

COc1ccc(NC(C)=O)cn1 + hydrogen chloride (Cl) → CC(=O)Nc1ccc(OCCl)nc1 + hydrogen ([H][H])
Broken: C-H in COc1ccc(NC(C)=O)cn1 411, Cl-H in hydrogen chloride (Cl) 431
Formed: C-Cl in CC(=O)Nc1ccc(OCCl)nc1 346, H-H in hydrogen ([H][H]) 435
ΔH = 842 - 781 = 61 kJ/mol